Binding of pairs of molecules (calculated, gas phase, best geometry found, against the relaxed molecules far apart, ±0.1 kcal/mol):

{"pair": "C=O with NC(N)=O", "energy_gained_on_contact_kcal_per_mol": 7.7, "closest_contact": "O···H 2.00 Å"}
{"pair": "C[C@@H](CN)CCl with Fc1ccccc1", "energy_gained_on_contact_kcal_per_mol": 4.2, "closest_contact": "H···C 2.75 Å"}
{"pair": "CN with CC(C)C", "energy_gained_on_contact_kcal_per_mol": 1.7, "closest_contact": "H···H 2.45 Å"}
{"pair": "NC(N)=[NH2+] with C#N", "energy_gained_on_contact_kcal_per_mol": 16.7, "closest_contact": "H···N 2.15 Å"}